Geometry, computed (isolated molecules, Å, at the energy minimum)

**Nc1ccc(CC(=O)/C=C(/O)CC(=O)O)cc1, C12H13NO4**

30
Nc1ccc(CC(=O)/C=C(/O)CC(=O)O)cc1
N 0.7178 3.3687 3.4738
C 0.9649 2.3389 2.5658
C 0.6241 1.0198 2.8767
C 0.9281 -0.0106 2.0004
C 1.5834 0.2383 0.7940
C 1.8688 -0.8947 -0.1605
C 0.5787 -1.3690 -0.7913
O 0.1035 -2.4587 -0.4687
C -0.0398 -0.4662 -1.7513
C -1.3389 -0.5218 -2.1085
O -1.7767 0.3304 -3.0549
C -2.3678 -1.4453 -1.5339
C -2.5093 -2.6693 -2.4324
O -3.3559 -2.7409 -3.2831
O -1.6066 -3.6223 -2.2281
C 1.9203 1.5543 0.4898
C 1.6200 2.5935 1.3606
H 0.6461 4.2821 3.0583
H -0.0434 3.1917 4.1073
H 0.1265 0.8041 3.8133
H 0.6539 -1.0261 2.2576
H 2.5464 -0.5550 -0.9450
H 2.3192 -1.7424 0.3520
H 0.5719 0.3107 -2.1879
H -2.6818 0.1078 -3.2942
H -3.3311 -0.9391 -1.5106
H -2.0809 -1.7413 -0.5289
H -0.9747 -3.3203 -1.5400
H 2.4310 1.7749 -0.4390
H 1.9022 3.6076 1.1089

Rotational constants (GHz): 0.989, 0.212, 0.202

**Nc1ccc(CC(=O)/C=C(/O)Cl)cc1, C10H10ClNO2**

24
Nc1ccc(CC(=O)/C=C(/O)Cl)cc1
N 0.1007 3.6979 1.7134
C 0.4406 2.5191 1.0452
C 0.3489 2.4344 -0.3435
C 0.6325 1.2403 -0.9956
C 1.0151 0.1039 -0.2891
C 1.3053 -1.2036 -0.9812
C 0.3148 -2.2744 -0.5550
O 0.6749 -3.2512 0.0732
C -1.0783 -2.0057 -0.9440
C -2.1314 -2.8004 -0.7141
O -3.3606 -2.4534 -1.1334
Cl -2.0710 -4.3048 0.1053
C 1.0990 0.1944 1.1014
C 0.8177 1.3802 1.7616
H 0.5409 3.8041 2.6121
H 0.2024 4.5309 1.1582
H 0.0526 3.3052 -0.9142
H 0.5603 1.1983 -2.0752
H 1.2380 -1.0688 -2.0626
H 2.3003 -1.5720 -0.7376
H -1.2932 -1.0827 -1.4648
H -3.9817 -3.1406 -0.8755
H 1.3868 -0.6783 1.6744
H 0.8853 1.4270 2.8409

Rotational constants (GHz): 1.183, 0.278, 0.262

**O=C(/C=C(/O)B(O)O)CC(F)(F)F, C5H6BF3O4**

19
O=C(/C=C(/O)B(O)O)CC(F)(F)F
O 1.3934 -0.5097 0.8926
C 0.3565 -0.8265 0.3156
C -0.7646 0.0437 0.0179
C -0.8541 1.3696 0.2958
O -2.0002 1.9714 -0.0813
B 0.1872 2.3510 1.0003
O 1.3870 2.0266 1.4818
O -0.2985 3.6287 1.0666
C 0.2140 -2.2764 -0.1237
C 0.4133 -2.4620 -1.6079
F 0.4017 -3.7612 -1.9227
F -0.5503 -1.8729 -2.3261
F 1.5787 -1.9586 -2.0185
H -1.6077 -0.4089 -0.4874
H -1.9375 2.9031 0.1634
H 1.5675 1.0702 1.3456
H 0.3138 4.2369 1.4847
H 0.9744 -2.8626 0.3841
H -0.7746 -2.6625 0.1192

Rotational constants (GHz): 1.677, 0.380, 0.339

**O=C(/C=C(\O)B(O)O)CC1CC1, C7H11BO4**

23
O=C(/C=C(\O)B(O)O)CC1CC1
O 1.5955 1.3037 0.1550
C 1.0265 0.2263 -0.0581
C 0.2809 -0.4532 0.9872
C 0.1685 0.0744 2.2328
O 0.7342 1.2446 2.5717
B -0.6230 -0.5961 3.4211
O -1.2280 -1.7916 3.2187
O -0.6854 0.0305 4.6206
C 1.0540 -0.3895 -1.4323
C -0.2934 -0.2345 -2.1008
C -0.3543 -0.0662 -3.5909
C -0.6507 1.1004 -2.6867
H -0.1997 -1.3978 0.7827
H 1.2013 1.5711 1.7636
H -1.6779 -2.1063 4.0055
H -0.2048 0.8630 4.5969
H 1.8193 0.1228 -2.0141
H 1.3168 -1.4468 -1.3559
H -1.1021 -0.7911 -1.6468
H -1.1787 -0.5201 -4.1184
H 0.5825 -0.0592 -4.1281
H -1.6736 1.4342 -2.6095
H 0.0921 1.8814 -2.6143

Rotational constants (GHz): 1.921, 0.413, 0.370

**O=C(/C=C(\O)B(O)O)CC1CCC1, C8H13BO4**

26
O=C(/C=C(\O)B(O)O)CC1CCC1
O -0.6306 0.8694 1.0698
C -0.1884 -0.1511 0.5308
C -0.8243 -1.4439 0.7264
C -1.9172 -1.5840 1.5179
O -2.4804 -0.5458 2.1597
B -2.6565 -2.9504 1.7900
O -3.7378 -2.9743 2.6060
O -2.1952 -4.0799 1.2003
C 1.0396 -0.0927 -0.3427
C 1.5469 1.3066 -0.5883
C 0.7239 2.2552 -1.4873
C 2.0563 2.7957 -2.0515
C 2.7330 1.4973 -1.5593
H -0.4228 -2.3205 0.2410
H -1.9453 0.2499 1.9236
H -3.9335 -2.0949 2.9420
H -2.7206 -4.8482 1.4326
H 1.8061 -0.7125 0.1349
H 0.8044 -0.5903 -1.2890
H 1.7551 1.8004 0.3612
H 0.0435 2.9481 -1.0005
H 0.1786 1.6891 -2.2448
H 2.4018 3.6579 -1.4836
H 2.1078 3.0254 -3.1130
H 2.7212 0.7323 -2.3373
H 3.7344 1.5614 -1.1387

Rotational constants (GHz): 2.476, 0.283, 0.263